# Computed electron affinities of radicals (gas phase, 298.15 K, ±0.5 kcal/mol)

radical                 anion                    electron affinity (kcal/mol)
C#CCCC(=N)NC([CH2])=O   C#CCCC(=N)NC([CH2-])=O   50.3
C#CCC(=N)[S]            C#CCC(=N)[S-]            67.1
[C]#CCC(=N)c1ccc(C)cc1  [C-]#CCC(=N)c1ccc(C)cc1  76.8
C#CCCC(=N)[N]C(C)=O     C#CCCC(=N)[N-]C(C)=O     76.8
[C]#CCC(=N)S            [C-]#CCC(=N)S            80.1
[C]#CCCC(=N)NC(C)=O     [C-]#CCCC(=N)NC(C)=O     87.7